**Bonds broken and formed (computed, gas phase, 298.15 K, bond dissociation enthalpies in kcal/mol, ±0.5 kcal/mol)**

N#Cc1ccc(C(=O)O)cc1N + O -> N#CO + Nc1cccc(C(=O)O)c1: ΔH 23.4 kcal/mol
  broken: C-C in N#Cc1ccc(C(=O)O)cc1N 135.7, O-H in O 118.6
  formed: C-O in N#CO 117.6, C-H in Nc1cccc(C(=O)O)c1 113.3

CC(C)(C)CNCCO + F -> CC(C)(C)CF + NCCO: ΔH 5.2 kcal/mol
  broken: C-N in CC(C)(C)CNCCO 83.4, F-H in F 136.3
  formed: C-F in CC(C)(C)CF 114.2, N-H in NCCO 100.3

CCc1nc(S(C)(=O)=O)c[nH]1 + C -> Cc1nc(S(C)(=O)=O)c[nH]1 + CC: ΔH 2.6 kcal/mol
  broken: C-C in CCc1nc(S(C)(=O)=O)c[nH]1 110.3, C-H in C 104.7
  formed: C-C in Cc1nc(S(C)(=O)=O)c[nH]1 111.4, C-H in CC 101.0